Enthalpies of isomers of C5H8O2, computed (isolated molecules, 298.15 K, ±0.17 kcal/mol)

isomer	ΔH relative to the lowest isomer listed (kcal/mol)
C/C=C(/O)CC=O	2.0
C/C=C(\O)CC=O	0.0